## Computed enthalpies of isomers (isolated molecules, 298.15 K)

### C15H17N (±0.03 eV)

| isomer | enthalpy above the lowest of these (eV) |
| --- | --- |
| CN(C)C(c1ccccc1)c1ccccc1 | 0.750 |
| c1ccc(CCNCc2ccccc2)cc1 | 0.534 |
| CC(C)[C@H](c1ccccc1)c1ccncc1 | 0.274 |
| NCCc1cccc(Cc2ccccc2)c1 | 0.219 |
| NCc1cccc(CCc2ccccc2)c1 | 0.191 |
| NCCCc1cccc(-c2ccccc2)c1 | 0.155 |
| Nc1ccc(CCCc2ccccc2)cc1 | 0.034 |
| Nc1cccc(CCCc2ccccc2)c1 | 0.000 |

### C12H10ClN (±0.03 eV)

| isomer | enthalpy above the lowest of these (eV) |
| --- | --- |
| ClCc1ccc(-c2ccncc2)cc1 | 0.330 |
| Nc1ccc(-c2ccc(Cl)cc2)cc1 | 0.014 |
| Nc1ccc(-c2cccc(Cl)c2)cc1 | 0.007 |
| Nc1cc(Cl)cc(-c2ccccc2)c1 | 0.000 |

### C15H22N2O2 (±0.04 eV)

| isomer | enthalpy above the lowest of these (eV) |
| --- | --- |
| c1noc(CO[C@H]2C[C@H]3CCC[C@@H]4CCC[C@@]43C2)n1 | 2.174 |
| CC(C)(CCC(=O)[C@H]1NCCCO1)c1ccccn1 | 1.424 |
| O=C(Nc1ccco1)[C@H]1CCCC[C@H]2CCCN[C@H]21 | 1.138 |
| O=C(Nc1ccoc1)N[C@@]12CCCC[C@H]1CCCC2 | 0.479 |
| C[C@H](C[C@H]1CCC[C@@H](C(N)=O)C1)c1cnccc1O | 0.000 |

### C18H25N3O2S (±0.04 eV)

| isomer | enthalpy above the lowest of these (eV) |
| --- | --- |
| CC(C)[C@H](Cc1nnccc1S(C)(=O)=O)c1ccccc1N(C)C | 2.419 |
| NC(=O)[C@H]1Cc2c(cc(NC3CCOCC3)c3c2CCCCS3)N1 | 0.000 |

### C9H15N (±0.009 eV)

| isomer | enthalpy above the lowest of these (eV) |
| --- | --- |
| C=CCC/C(CC=C)=N\C | 0.034 |
| C=CCC/C(CC=C)=N/C | 0.000 |

### C9H17F (±0.009 eV)

| isomer | enthalpy above the lowest of these (eV) |
| --- | --- |
| CC(C)(C)[C@H]1CC[C@H]1CF | 0.131 |
| CC(C)(C)[C@H]1CC[C@@H]1CF | 0.000 |

### C13H22N6O3 (±0.014 eV)

| isomer | enthalpy above the lowest of these (eV) |
| --- | --- |
| NC(=O)[C@]12CN[C@H](NO)C[C@H]1CC[C@@H](COc1c[nH]nn1)C2 | 0.183 |
| NC(=O)[C@]12CN[C@H](NO)C[C@@H]1CC[C@H](COc1c[nH]nn1)C2 | 0.160 |
| NC(=O)[C@]12CN[C@H](NO)C[C@H]1CC[C@H](COc1c[nH]nn1)C2 | 0.085 |
| NC(=O)[C@]12CN[C@H](NO)C[C@@H]1CC[C@@H](COc1c[nH]nn1)C2 | 0.000 |

### C15H12N2 (±0.03 eV)

| isomer | enthalpy above the lowest of these (eV) |
| --- | --- |
| C(=C/c1cccc2ccccc12)/c1cnc[nH]1 | 0.659 |
| C(=C\c1cccc2ccccc12)/c1c[nH]cn1 | 0.644 |
| c1ccc(Nc2cccc3ncccc23)cc1 | 0.465 |
| c1ccc(-c2c[nH]c(-c3ccccc3)n2)cc1 | 0.164 |
| Nc1ccc2ccc(-c3ccccc3)nc2c1 | 0.000 |